# Computed enthalpies of isomers (isolated molecules, 298.15 K)

## C5H9BO3S (±0.2 kcal/mol)

| isomer | relative enthalpy (kcal/mol) |
| --- | --- |
| C=C(/C=C\B(O)O)[S@](C)=O | 0.0 |
| C=C(/C=C/B(O)O)[S@](C)=O | 2.2 |

## C15H22N6OS (±1 kcal/mol)

| isomer | relative enthalpy (kcal/mol) |
| --- | --- |
| O=C(Nc1nnnc2c1CCNCN2)[C@H]1CSC[C@H]2CCC[C@@H]21 | 0.0 |
| OC[C@H](S)c1n[nH]nc1CCC[C@@]12CCc3nn[nH]c3[C@@H]1CC2 | 21.7 |

## C10H12FNO2S (±0.2 kcal/mol)

| isomer | relative enthalpy (kcal/mol) |
| --- | --- |
| C/N=C(/CS(C)(=O)=O)c1ccc(F)cc1 | 0.0 |
| C/N=C(\CS(C)(=O)=O)c1ccc(F)cc1 | 0.6 |

## C4H5ClF3N (±0.19 kcal/mol)

| isomer | relative enthalpy (kcal/mol) |
| --- | --- |
| FC(F)(F)C/C=N/CCl | 0.0 |
| FC(F)(F)C/C=N\CCl | 2.8 |

## C14H16O4 (±0.3 kcal/mol)

| isomer | relative enthalpy (kcal/mol) |
| --- | --- |
| C=C[C@H](CC(=O)O)O/C=C\c1ccc(OC)cc1 | 0.0 |
| C=C[C@H](CC(=O)O)O/C=C/c1ccc(OC)cc1 | 1.4 |

## C6H8N2O4 (±0.5 kcal/mol)

| isomer | relative enthalpy (kcal/mol) |
| --- | --- |
| N#CCN[C@H](CC(=O)O)C(=O)O | 0.0 |
| CC(=O)ON[C@H](CC#N)C(=O)O | 32.2 |